Computed effects of one substituent (isolated molecules, 298.15 K, machine-learned potential, ±0.02 eV):

Bond dissociation enthalpy

substituent: molecule | product | bond dissociation enthalpy (eV)
vinyl: C=CCC(=O)N(C)CO | C=CCC(=O)N(C)[CH]O + [H] | 3.989
chloro: CN(CO)C(=O)CCl | CN([CH]O)C(=O)CCl + [H] | 3.993
tert-butyl: CN(CO)C(=O)CC(C)(C)C | CN([CH]O)C(=O)CC(C)(C)C + [H] | 4.005
difluoromethyl: CN(CO)C(=O)CC(F)F | CN([CH]O)C(=O)CC(F)F + [H] | 4.007
4-(trifluoromethyl)phenyl: CN(CO)C(=O)Cc1ccc(C(F)(F)F)cc1 | CN([CH]O)C(=O)Cc1ccc(C(F)(F)F)cc1 + [H] | 4.008
propynyl: CC#CCC(=O)N(C)CO | CC#CCC(=O)N(C)[CH]O + [H] | 4.012
methyl: CCC(=O)N(C)CO | CCC(=O)N(C)[CH]O + [H] | 4.016
isopropyl: CC(C)CC(=O)N(C)CO | CC(C)CC(=O)N(C)[CH]O + [H] | 4.017
ethyl: CCCC(=O)N(C)CO | CCCC(=O)N(C)[CH]O + [H] | 4.017
aminomethyl: CN(CO)C(=O)CCN | CN([CH]O)C(=O)CCN + [H] | 4.023
2-thienyl: CN(CO)C(=O)Cc1cccs1 | CN([CH]O)C(=O)Cc1cccs1 + [H] | 4.025
acetoxy: CC(=O)OCC(=O)N(C)CO | CC(=O)OCC(=O)N(C)[CH]O + [H] | 4.040
carboxy: CN(CO)C(=O)CC(=O)O | CN([CH]O)C(=O)CC(=O)O + [H] | 4.053
methoxycarbonyl: COC(=O)CC(=O)N(C)CO | COC(=O)CC(=O)N(C)[CH]O + [H] | 4.065
methylthio: CSCC(=O)N(C)CO | CSCC(=O)N(C)[CH]O + [H] | 4.110
ethynyl: C#CCC(=O)N(C)CO | C#CCC(=O)N(C)[CH]O + [H] | 4.133
bromo: CN(CO)C(=O)CBr | CN([CH]O)C(=O)CBr + [H] | 4.146
cyano: CN(CO)C(=O)CC#N | CN([CH]O)C(=O)CC#N + [H] | 4.168
benzyl: CN(CO)C(=O)CCc1ccccc1 | CN([CH]O)C(=O)CCc1ccccc1 + [H] | 4.180
mercapto: CN(CO)C(=O)CS | CN([CH]O)C(=O)CS + [H] | 4.229

ethynyl: C#CCC(O)CON=O | C#C[CH]C(O)CON=O + [H] | 3.919
mercapto: O=NOCC(O)CS | O=NOCC(O)[CH]S + [H] | 4.146
methoxycarbonyl: COC(=O)CC(O)CON=O | COC(=O)[CH]C(O)CON=O + [H] | 4.200
tert-butyl: CC(C)(C)CC(O)CON=O | CC(C)(C)[CH]C(O)CON=O + [H] | 4.307
benzyl: O=NOCC(O)CCc1ccccc1 | O=NOCC(O)[CH]Cc1ccccc1 + [H] | 4.369
fluoro: O=NOCC(O)CF | O=NOCC(O)[CH]F + [H] | 4.398
hydroxymethyl: O=NOCC(O)CCO | O=NOCC(O)[CH]CO + [H] | 4.412
H: CC(O)CON=O | [CH2]C(O)CON=O + [H] | 4.461

Hydrogenation of the C#C bond to C=C with [H][H]

substituent: molecule | product | reaction enthalpy (eV)
nitro: O=[N+]([O-])CC#CCCl | O=[N+]([O-])CC=CCCl | -2.003
cyano: N#CCC#CCCl | N#CCC=CCCl | -1.983
fluoro: FCC#CCCl | FCC=CCCl | -1.946
bromo: ClCC#CCBr | ClCC=CCBr | -1.942
methylsulfonyl: CS(=O)(=O)CC#CCCl | CS(=O)(=O)CC=CCCl | -1.927
acetoxy: CC(=O)OCC#CCCl | CC(=O)OCC=CCCl | -1.922
methylthio: CSCC#CCCl | CSCC=CCCl | -1.903
acetamido: CC(=O)NCC#CCCl | CC(=O)NCC=CCCl | -1.902
hydroxy: OCC#CCCl | OCC=CCCl | -1.898
methoxy: COCC#CCCl | COCC=CCCl | -1.881
phenyl: ClCC#CCc1ccccc1 | ClCC=CCc1ccccc1 | -1.870
dimethylamino: CN(C)CC#CCCl | CN(C)CC=CCCl | -1.851
acetyl: CC(=O)CC#CCCl | CC(=O)CC=CCCl | -1.841
cyclopropyl: ClCC#CCC1CC1 | ClCC=CCC1CC1 | -1.811
methyl: CCC#CCCl | CCC=CCCl | -1.806
hydroxymethyl: OCCC#CCCl | OCCC=CCCl | -1.805
aminomethyl: NCCC#CCCl | NCCC=CCCl | -1.801
H: CC#CCCl | CC=CCCl | -1.798
carbamoyl: NC(=O)CC#CCCl | NC(=O)CC=CCCl | -1.796
isopropyl: CC(C)CC#CCCl | CC(C)CC=CCCl | -1.795